## Calculated geometry (gas phase, Å, at the energy minimum)

### OC/N=C\C=C\C1CC1, C7H11NO

Rotational constants (GHz): 4.431, 0.602, 0.553

20
OC/N=C\C=C\C1CC1
O 1.881 -3.206 2.358
N 1.510 -2.354 0.227
H 1.790 -1.195 1.935
H -0.243 -0.009 -2.332
H -1.101 1.675 1.038
C 0.929 -1.583 -0.609
C 0.040 -0.463 -0.319
C -0.490 0.268 -1.310
H 0.254 -2.094 1.905
C -1.364 1.445 -1.157
H -2.580 2.491 0.368
H -0.190 -0.234 0.713
H 2.469 -3.646 1.738
C 1.314 -2.137 1.643
H -1.138 3.658 -1.342
H -2.188 1.484 -1.856
H 0.326 2.797 -0.671
C -1.596 2.093 0.175
C -0.740 2.789 -0.841
H 1.117 -1.779 -1.663

### O=C(O)C[C@@H]1COC(=O)[C@@H]1Cc1ccccc1, C13H14O4

Rotational constants (GHz): 0.574, 0.349, 0.255

31
O=C(O)C[C@@H]1COC(=O)[C@@H]1Cc1ccccc1
C 0.881 -3.129 1.470
H -1.059 0.040 -3.377
C -0.165 -2.344 1.003
C -0.971 0.886 -2.694
H 0.963 -4.159 1.152
O 2.040 3.306 -0.834
H 2.804 3.575 -1.359
H 0.677 1.425 0.311
O -2.296 1.313 -2.318
C -0.286 0.485 -1.389
O -3.689 0.960 -0.600
C -2.634 0.762 -1.128
H -0.493 1.713 -3.208
H -0.383 2.501 -0.571
H 0.554 0.536 2.618
C 1.528 2.216 -1.435
H -1.347 0.846 1.304
C -0.294 -1.012 1.402
H 2.636 -3.204 2.709
C 0.334 1.686 -0.691
C 1.820 -2.594 2.347
H 2.418 -0.849 3.444
O 1.999 1.744 -2.437
C 1.699 -1.273 2.757
C -1.429 -0.161 0.893
H -2.386 -0.552 1.241
H -1.673 -1.095 -1.025
C -1.483 -0.093 -0.628
H 0.483 -0.262 -1.569
C 0.648 -0.491 2.286
H -0.894 -2.777 0.330

### CC(C)(C)[C@@H]1CCC[C@@H](C(N)=O)N1, C10H20N2O

Rotational constants (GHz): 1.293, 0.567, 0.479

33
CC(C)(C)[C@@H]1CCC[C@@H](C(N)=O)N1
H 2.998 1.637 2.373
H -2.855 -2.448 -0.781
C -1.081 0.981 0.542
H 0.273 -2.724 -0.711
H -0.991 0.222 -2.660
H -1.420 1.620 -0.276
N 0.855 0.289 -0.749
H 0.420 -1.871 -2.255
H -2.524 0.379 -1.793
H 0.790 2.881 -0.106
N 3.047 0.654 2.198
C -2.297 -1.755 -0.151
H -0.709 2.663 1.853
H -1.900 -2.317 0.696
C -0.326 -0.212 -0.033
H 0.101 1.178 2.330
C -1.766 -0.329 -2.129
H 1.743 2.797 1.357
H -1.961 0.640 1.087
C 2.473 0.080 1.110
C -0.180 1.790 1.468
H -3.001 -1.015 0.227
H 3.582 0.069 2.812
H -0.017 -0.849 0.812
H 2.593 1.380 -0.533
C -0.288 -2.237 -1.511
H -2.245 -1.016 -2.829
C 1.779 1.018 0.104
H -0.907 -2.989 -2.002
H 1.362 -0.511 -1.107
C -1.170 -1.112 -0.961
C 1.071 2.222 0.717
O 2.552 -1.117 0.901

### CC(C)(C)[C@@H]1CCC[C@H](C(N)=O)N1, C10H20N2O

Rotational constants (GHz): 1.323, 0.500, 0.417

33
CC(C)(C)[C@@H]1CCC[C@H](C(N)=O)N1
H 1.424 2.292 1.251
H 2.527 1.054 -2.374
H 0.291 -2.336 -0.972
C -1.313 -0.931 0.853
H 0.224 1.675 -1.957
C -2.383 0.114 1.180
H -1.158 -1.468 2.937
H -1.327 -3.022 0.226
C 0.874 1.497 -1.090
C -2.026 -2.209 0.413
O 1.767 3.667 -1.555
H 0.189 -2.050 1.965
C 2.020 0.591 -1.529
C -0.493 -1.213 2.111
H -3.118 -0.309 1.865
H -1.096 -0.316 -1.182
C -0.429 -0.417 -0.307
H 2.736 0.513 -0.706
H 0.092 -0.340 2.397
N 0.153 0.889 0.028
H 0.842 -0.721 -2.755
H 1.367 -1.499 0.146
C 0.699 -1.361 -0.706
H 2.087 3.877 0.927
H -1.963 0.994 1.669
N 1.595 3.057 0.623
C 1.448 2.853 -0.709
C 1.491 -0.791 -1.877
H -2.609 -2.043 -0.494
H -2.911 0.434 0.279
H -0.600 1.515 0.285
H -2.711 -2.539 1.196
H 2.313 -1.457 -2.140